# Isomers (computed, gas phase, 298.15 K)

## C14H21N5O4S (±0.3 kcal/mol)

{"isomer": "Nc1ccc(NC(=O)COC(=O)[C@H]2SCN[C@@H]2NCCCO)cn1", "delta_h_relative_to_the_lowest_isomer_listed_kcal_per_mol": 3.2}
{"isomer": "Nc1ccc(NC(=O)COC(=O)[C@H]2SCN[C@H]2NCCCO)cn1", "delta_h_relative_to_the_lowest_isomer_listed_kcal_per_mol": 0.0}

## C13H23N (±0.6 kcal/mol)

{"isomer": "C1CC[C@H]2CC[C@@H]3CCNC[C@]23CC1", "delta_h_relative_to_the_lowest_isomer_listed_kcal_per_mol": 13.6}
{"isomer": "C1CC[C@]23CCC[C@H]2CNCC[C@H]3C1", "delta_h_relative_to_the_lowest_isomer_listed_kcal_per_mol": 13.1}
{"isomer": "C1CC[C@H]2N[C@H]3CCCC[C@H]3C[C@@H]2C1", "delta_h_relative_to_the_lowest_isomer_listed_kcal_per_mol": 0.0}

## C7H15NO (±0.4 kcal/mol)

{"isomer": "CN(C)COCC1CC1", "delta_h_relative_to_the_lowest_isomer_listed_kcal_per_mol": 46.1}
{"isomer": "CON1CCC(C)CC1", "delta_h_relative_to_the_lowest_isomer_listed_kcal_per_mol": 43.1}
{"isomer": "C=CCCOCN(C)C", "delta_h_relative_to_the_lowest_isomer_listed_kcal_per_mol": 39.8}
{"isomer": "NCCOCC1CCC1", "delta_h_relative_to_the_lowest_isomer_listed_kcal_per_mol": 36.1}
{"isomer": "CCC1CCN(O)CC1", "delta_h_relative_to_the_lowest_isomer_listed_kcal_per_mol": 35.0}
{"isomer": "COC1CCN(C)CC1", "delta_h_relative_to_the_lowest_isomer_listed_kcal_per_mol": 21.2}
{"isomer": "CCN1CCC(O)CC1", "delta_h_relative_to_the_lowest_isomer_listed_kcal_per_mol": 10.4}
{"isomer": "CO[C@H]1CCC[C@H](C)N1", "delta_h_relative_to_the_lowest_isomer_listed_kcal_per_mol": 9.6}
{"isomer": "CCCOC(=N)CCC", "delta_h_relative_to_the_lowest_isomer_listed_kcal_per_mol": 6.9}
{"isomer": "COC(=N)CC(C)(C)C", "delta_h_relative_to_the_lowest_isomer_listed_kcal_per_mol": 6.0}
{"isomer": "C[C@H]1CCC[C@@H](CO)N1", "delta_h_relative_to_the_lowest_isomer_listed_kcal_per_mol": 3.6}
{"isomer": "CC[C@H]1CCC[C@@H](O)N1", "delta_h_relative_to_the_lowest_isomer_listed_kcal_per_mol": 0.0}

## C12H17ClO2 (±0.7 kcal/mol)

{"isomer": "CC(C)(C)CC(O)(O)c1ccc(Cl)cc1", "delta_h_relative_to_the_lowest_isomer_listed_kcal_per_mol": 3.6}
{"isomer": "CC(C)(C)C(O)(O)Cc1ccc(Cl)cc1", "delta_h_relative_to_the_lowest_isomer_listed_kcal_per_mol": 0.0}

## C7H13BrN2OS (±0.2 kcal/mol)

{"isomer": "O[C@]1(Br)CN[C@H]2CC[C@@H](S)N[C@H]21", "delta_h_relative_to_the_lowest_isomer_listed_kcal_per_mol": 3.1}
{"isomer": "O[C@]1(Br)CN[C@@H]2CC[C@H](S)N[C@H]21", "delta_h_relative_to_the_lowest_isomer_listed_kcal_per_mol": 2.8}
{"isomer": "O[C@]1(Br)CN[C@H]2CC[C@H](S)N[C@H]21", "delta_h_relative_to_the_lowest_isomer_listed_kcal_per_mol": 0.0}
{"isomer": "O[C@]1(Br)CN[C@H]2CC[C@@H](S)N[C@@H]21", "delta_h_relative_to_the_lowest_isomer_listed_kcal_per_mol": 0.0}

## C18H31NO2S2 (±1 kcal/mol)

{"isomer": "O=S(=O)([C@H]1CC[C@@H]2[C@H]3CCCCC[C@@H]3CCC[C@@H]21)[C@@H]1CSCN1", "delta_h_relative_to_the_lowest_isomer_listed_kcal_per_mol": 14.4}
{"isomer": "O=C(N[C@H]1CCC[C@@H](C[C@H]2CCCCCCO2)S1)[C@H]1CCCS1", "delta_h_relative_to_the_lowest_isomer_listed_kcal_per_mol": 0.0}